Reaction enthalpies from bond strengths, computed (gas phase, 298.15 K, bond dissociation enthalpies in kcal/mol, from a machine-learned potential, ±0.5 kcal/mol)

C=CCCC(Br)OC + N → NBr + C=CCCCOC; broken Br-C in C=CCCC(Br)OC 71.2, N-H in N 107.2; formed Br-N in NBr 52.1, C-H in C=CCCCOC 95.3; ΔH 178.4 - 147.4 = 31.0 kcal/mol

CN(C=O)CO + Cl → CN(C=O)C(O)Cl + [H][H]; broken C-H in CN(C=O)CO 96.9, Cl-H in Cl 103.0; formed C-Cl in CN(C=O)C(O)Cl 83.9, H-H in [H][H] 104.1; ΔH 199.9 - 188.0 = 11.9 kcal/mol